Reaction enthalpies from bond strengths (calculated, gas phase, 298.15 K, bond dissociation enthalpies in kJ/mol, ±2 kJ/mol)

NCc1cncc(C2CC2)c1 + CCl (chloromethane) -> C (methane) + NCc1cncc(C2CC2)c1Cl; broken H-C in NCc1cncc(C2CC2)c1 470, C-Cl in CCl (chloromethane) 350; formed H-C in C (methane) 438, C-Cl in NCc1cncc(C2CC2)c1Cl 404; ΔH 820 - 842 = -22 kJ/mol